Electron affinities of radicals, calculated (isolated molecules, 298.15 K, ±3 kJ/mol)

radical	anion	electron affinity (kJ/mol)
[O]Nc1cnccc1C(=O)Nc1ccccc1	O=C(Nc1ccccc1)c1ccncc1N[O-]	217
O=C(Nc1ccccc1)c1ccncc1[N]O	O=C(Nc1ccccc1)c1ccncc1[N-]O	240
O=C([N]c1ccccc1)c1ccc[nH]1	O=C([N-]c1ccccc1)c1ccc[nH]1	283
O=C(Nc1ccccc1)C1=CC=C[N]1	O=C(Nc1ccccc1)c1ccc[n-]1	291
O=C([N]c1ccccc1)c1ccc2nccc(OCCO)c2c1	O=C([N-]c1ccccc1)c1ccc2nccc(OCCO)c2c1	293
O=C([N]c1ccccc1)c1ccnc2c1CCS2	O=C([N-]c1ccccc1)c1ccnc2c1CCS2	310
O=C([N]c1ccccc1)c1ccncc1NO	O=C([N-]c1ccccc1)c1ccncc1NO	314
[O]CCOc1ccnc2ccc(C(=O)Nc3ccccc3)cc12	O=C(Nc1ccccc1)c1ccc2nccc(OCC[O-])c2c1	339